Bonds broken and formed (computed, gas phase, 298.15 K, bond dissociation enthalpies in kcal/mol, ±0.6 kcal/mol):

NC(Cc1ccccc1)C(=O)NC[N+](=O)[O-] + N -> NCC(N)C(=O)NC[N+](=O)[O-] + c1ccccc1; broken C-C in NC(Cc1ccccc1)C(=O)NC[N+](=O)[O-] 104.9, N-H in N 107.2; formed C-N in NCC(N)C(=O)NC[N+](=O)[O-] 89.7, C-H in c1ccccc1 112.6; ΔH 212.1 - 202.3 = 9.8 kcal/mol

COc1ccccn1 + OO -> COO + Oc1ccccn1; broken O-C in COc1ccccn1 104.5, O-O in OO 50.1; formed O-O in COO 44.1, C-O in Oc1ccccn1 115.0; ΔH 154.6 - 159.1 = -4.5 kcal/mol

CC(C)(C)c1nccc(Cc2ccccc2)n1 + ClCl -> Cl + CC(C)(C)c1nccc(Cc2ccccc2Cl)n1; broken H-C in CC(C)(C)c1nccc(Cc2ccccc2)n1 112.5, Cl-Cl in ClCl 57.8; formed H-Cl in Cl 103.0, C-Cl in CC(C)(C)c1nccc(Cc2ccccc2Cl)n1 97.3; ΔH 170.3 - 200.3 = -30.0 kcal/mol